Calculated positions (Å) and forces (kcal/mol/Å, ±0.2), a distorted molecule. Atoms in the order of the SMILES, hydrogens last

CC(=N)OCc1ccc([N+](=O)[O-])cc1

Energy above the relaxed shape: 5.9 kcal/mol

24
positions, forces
C -1.573 3.064 -1.537 -0.4 0.3 -0.3
C -1.518 2.087 -0.406 2.5 3.3 -2.2
N -2.368 1.204 -0.077 -1.3 0.1 0.6
O -0.375 2.248 0.295 -13.3 -9.9 14.7
C -0.245 1.326 1.426 127.8 17.4 -61.9
C 0.348 0.011 0.896 -20.1 6.3 12.5
C 1.607 -0.057 0.298 -1.0 6.5 2.2
C 2.110 -1.265 -0.160 -0.7 -0.5 0.0
C 1.331 -2.402 -0.003 -0.2 -0.2 0.2
N 1.856 -3.689 -0.479 -0.2 0.5 0.5
O 1.148 -4.676 -0.345 0.0 -0.1 -0.1
O 2.971 -3.694 -0.980 0.2 -0.1 -0.3
C 0.077 -2.369 0.585 -0.6 -1.4 -0.2
C -0.412 -1.148 1.030 1.8 -3.0 -1.2
H -2.501 2.958 -2.091 0.1 0.1 -0.2
H -1.494 4.079 -1.151 0.0 -0.6 -0.3
H -0.731 2.897 -2.206 0.0 0.1 -0.1
H -3.163 1.239 -0.705 -0.1 -0.4 -0.3
H -1.099 1.209 1.934 -71.8 -8.8 39.8
H 0.570 1.828 2.009 -22.5 -9.5 -3.2
H 2.196 0.844 0.189 0.0 -0.2 -0.1
H 3.081 -1.343 -0.623 -0.4 0.4 0.3
H -0.494 -3.280 0.679 0.3 0.2 -0.2
H -1.399 -1.085 1.465 0.2 -0.4 -0.2